Geometry and vibrations (computed, isolated molecules, Å, at the energy minimum):

CC(=O)NCC(O)(O)C#N, C5H8N2O3

Harmonic vibrations (cm^-1): 33, 46, 77, 149, 174, 198, 257, 268, 303, 352, 424, 444, 474, 499, 566, 620, 625, 649, 711, 747, 861, 982, 1019, 1065, 1074, 1137, 1150, 1177, 1288, 1315, 1373, 1397, 1412, 1469, 1478, 1492, 1498, 1566, 1720, 2284, 3063, 3084, 3146, 3152, 3158, 3530, 3664, 3821
Zero-point energy: 87.2 kcal/mol
Entropy at 298.15 K (vibrations below 60 cm^-1 counted as 60): 429.3 J/(mol K)
Rotational constants (GHz): 2.244, 0.914, 0.789

18
CC(=O)NCC(O)(O)C#N
H 1.85 -0.94 0.69
O 1.69 -1.91 -1.61
N 2.24 1.43 -1.85
C 0.84 -0.86 0.29
C 1.66 0.46 -1.63
C -1.18 0.36 0.89
H -1.00 -0.88 -1.19
H 1.52 -2.07 -2.55
H -2.30 1.15 2.50
C 0.94 -0.79 -1.24
C -1.77 1.53 1.63
N 0.17 0.27 0.87
H 0.29 -1.77 0.52
H -1.02 2.25 1.95
O -0.30 -0.78 -1.86
H -2.49 2.02 0.99
O -1.88 -0.48 0.34
H 0.72 1.02 1.26

CC(=O)NCC(O)(O)C(C)=O, C6H11NO4

Harmonic vibrations (cm^-1): 46, 55, 59, 84, 102, 109, 167, 208, 252, 271, 291, 350, 383, 415, 488, 503, 546, 601, 616, 636, 672, 719, 723, 858, 950, 995, 1019, 1041, 1065, 1081, 1122, 1131, 1154, 1266, 1286, 1318, 1374, 1391, 1409, 1417, 1464, 1477, 1481, 1483, 1492, 1499, 1570, 1703, 1772, 3058, 3062, 3086, 3136, 3147, 3154, 3155, 3171, 3498, 3658, 3828
Zero-point energy: 111.6 kcal/mol
Entropy at 298.15 K (vibrations below 60 cm^-1 counted as 60): 472.1 J/(mol K)
Rotational constants (GHz): 1.866, 0.746, 0.665

22
CC(=O)NCC(O)(O)C(C)=O
H 1.05 2.85 0.58
H -2.99 -2.05 -0.68
C 0.73 1.00 0.23
N -0.46 -1.08 0.91
H -1.18 1.25 0.02
H 2.77 1.87 -1.63
C 0.33 0.05 1.35
C 1.62 0.29 -0.82
H -1.85 -3.08 0.21
O -0.36 1.54 -0.44
H -0.24 0.63 2.07
C 2.06 1.12 -1.99
H 2.53 0.49 -2.73
O 1.93 -0.87 -0.67
C -2.50 -2.22 0.28
O -2.36 0.12 0.76
H 0.03 -1.92 0.65
O 1.51 2.03 0.80
H -3.28 -2.40 1.02
H 1.21 1.65 -2.41
C -1.78 -0.96 0.67
H 1.23 -0.31 1.83

CC(=O)NCC(O)(O)CO, C5H11NO4

Harmonic vibrations (cm^-1): 38, 63, 87, 131, 170, 217, 246, 276, 287, 329, 397, 442, 457, 473, 482, 544, 612, 633, 699, 731, 806, 854, 930, 992, 1024, 1064, 1086, 1107, 1136, 1154, 1171, 1221, 1297, 1335, 1341, 1390, 1410, 1412, 1438, 1478, 1481, 1495, 1507, 1511, 1577, 1714, 3030, 3062, 3076, 3114, 3140, 3144, 3157, 3527, 3671, 3806, 3823
Zero-point energy: 109.8 kcal/mol
Entropy at 298.15 K (vibrations below 60 cm^-1 counted as 60): 434.7 J/(mol K)
Rotational constants (GHz): 2.845, 0.759, 0.700

21
CC(=O)NCC(O)(O)CO
O 0.04 -0.02 -1.79
O -1.02 1.35 1.55
H 2.56 0.96 -1.98
H -3.02 -0.11 2.72
O 2.55 -1.12 -1.80
N -0.74 -0.74 0.76
H 0.16 1.78 0.30
C -2.91 -0.11 1.64
H -1.20 -1.57 0.44
H -3.55 0.67 1.24
H 3.07 0.27 -0.43
C 0.94 0.36 -0.75
H 1.19 -0.17 1.30
C 2.36 0.17 -1.25
C 0.66 -0.57 0.43
O 0.80 1.70 -0.44
H 1.07 -1.55 0.20
H 1.84 -1.24 -2.43
H -3.21 -1.07 1.25
C -1.48 0.24 1.31
H -0.12 0.78 -2.29

CC(=O)NCC(O)(O)c1ccccc1, C10H13NO3

Harmonic vibrations (cm^-1): 30, 39, 53, 71, 102, 153, 219, 251, 257, 288, 303, 360, 386, 414, 443, 463, 489, 520, 571, 626, 628, 632, 674, 698, 714, 773, 803, 853, 868, 940, 968, 990, 998, 1010, 1018, 1023, 1050, 1064, 1094, 1106, 1131, 1162, 1174, 1195, 1250, 1291, 1322, 1334, 1347, 1361, 1394, 1410, 1470, 1480, 1480, 1492, 1496, 1531, 1573, 1632, 1652, 1716, 3061, 3080, 3140, 3145, 3155, 3180, 3188, 3197, 3206, 3220, 3568, 3668, 3821
Zero-point energy: 139.3 kcal/mol
Entropy at 298.15 K (vibrations below 60 cm^-1 counted as 60): 485.1 J/(mol K)
Rotational constants (GHz): 1.954, 0.350, 0.327

27
CC(=O)NCC(O)(O)c1ccccc1
N 1.85 -1.16 -0.79
C 3.11 -1.80 -2.76
H 3.16 -2.76 -2.26
H -2.26 3.54 1.90
C -1.39 1.92 0.80
C 2.29 -0.79 -2.01
H 4.12 -1.41 -2.88
H -1.03 2.54 -0.00
O -0.85 -1.36 -0.70
H 1.90 -2.13 -0.55
C -2.09 2.48 1.87
H 1.07 -0.72 1.06
O -0.46 0.78 -1.49
C -0.38 -0.07 -0.39
O 2.06 0.32 -2.48
H -3.11 2.10 3.72
C -2.57 1.67 2.89
H -1.49 -1.33 1.73
C -1.66 -0.26 1.78
H 1.56 0.69 0.12
C -2.35 0.29 2.84
H -2.73 -0.34 3.63
C -1.18 0.55 0.75
H 2.69 -1.93 -3.75
C 1.08 -0.28 0.07
H 0.37 0.72 -1.99
H -1.73 -1.25 -1.08

CC(=O)OC(C)(O)O, C4H8O4

Harmonic vibrations (cm^-1): 44, 106, 131, 207, 216, 339, 357, 372, 445, 525, 528, 542, 606, 641, 693, 814, 891, 960, 996, 1038, 1077, 1084, 1178, 1215, 1300, 1333, 1408, 1419, 1478, 1487, 1492, 1495, 1544, 1755, 3069, 3080, 3145, 3174, 3176, 3184, 3769, 3778
Zero-point energy: 80.2 kcal/mol
Entropy at 298.15 K (vibrations below 60 cm^-1 counted as 60): 382.0 J/(mol K)
Rotational constants (GHz): 3.761, 1.530, 1.374

16
CC(=O)OC(C)(O)O
H 0.10 1.02 -2.96
O -1.36 -0.39 -1.32
C 0.13 -0.05 2.60
O 0.89 -0.94 -1.43
C -0.07 -0.55 1.20
H 1.14 0.34 2.70
C -0.06 0.01 -1.11
H -0.57 0.76 2.79
O 0.11 0.40 0.29
H -0.51 2.02 -1.63
H -1.50 -1.19 -0.79
H 0.69 -1.73 -0.91
C 0.21 1.26 -1.91
O -0.37 -1.70 0.91
H 1.22 1.60 -1.72
H -0.04 -0.86 3.30

CC(=O)OC(O)(O)CB(O)O, C4H9BO6

Harmonic vibrations (cm^-1): 55, 60, 72, 105, 108, 177, 204, 228, 318, 326, 358, 369, 455, 488, 527, 536, 594, 615, 622, 704, 720, 734, 808, 830, 862, 954, 972, 1038, 1042, 1075, 1086, 1120, 1144, 1208, 1275, 1286, 1358, 1407, 1416, 1445, 1462, 1476, 1481, 1486, 1786, 3054, 3068, 3123, 3144, 3185, 3652, 3778, 3839, 3853
Zero-point energy: 95.9 kcal/mol
Entropy at 298.15 K (vibrations below 60 cm^-1 counted as 60): 454.4 J/(mol K)
Rotational constants (GHz): 1.761, 0.719, 0.625

20
CC(=O)OC(O)(O)CB(O)O
H 2.47 0.44 0.54
H 0.58 2.45 0.92
O 0.43 1.58 -2.04
O -0.35 -0.63 0.24
C -1.03 -2.81 -0.28
O 1.74 0.18 -0.02
H -2.06 -2.50 -0.11
H -0.82 -2.71 -1.34
C 0.56 0.35 0.75
H -0.89 -3.84 0.03
H 1.08 -0.74 2.20
C -0.10 -1.93 0.49
O 0.83 0.19 2.09
B -0.36 2.02 -1.02
H -1.01 1.74 1.08
C -0.09 1.69 0.50
O -1.42 2.82 -1.31
H -1.47 3.00 -2.25
O 0.76 -2.32 1.25
H 1.15 1.03 -1.70